Electron affinities of radicals, computed (isolated molecules, 298.15 K, from a machine-learned potential, ±2 kJ/mol)

radical: anion, electron affinity (kJ/mol)
- COC(=O)[CH]CC(C)S: COC(=O)[CH-]CC(C)S, 181
- COC(=O)CCC(C)[S]: COC(=O)CCC(C)[S-], 220
- [O]CCC=Cc1cccc(Br)c1: [O-]CCC=Cc1cccc(Br)c1, 227